Geometry and vibrations (calculated, isolated molecules, Å, at the energy minimum):

**CN[C@H]1NCC[C@H]1NC(=O)c1ccccn1, C11H16N4O**

Frequencies (harmonic, cm-1): 28, 37, 41, 72, 109, 118, 165, 180, 203, 240, 265, 291, 345, 396, 411, 446, 452, 500, 564, 628, 637, 658, 692, 712, 718, 762, 806, 827, 834, 868, 904, 925, 927, 942, 983, 989, 1015, 1022, 1028, 1058, 1063, 1080, 1111, 1115, 1150, 1162, 1170, 1174, 1191, 1224, 1251, 1262, 1272, 1281, 1296, 1306, 1321, 1326, 1369, 1386, 1392, 1430, 1464, 1470, 1497, 1502, 1502, 1510, 1533, 1536, 1567, 1618, 1642, 1734, 2930, 2980, 3008, 3076, 3083, 3097, 3124, 3124, 3135, 3179, 3195, 3213, 3225, 3520, 3550, 3579
Zero-point energy: 716.0 kJ/mol
Entropy at 298.15 K (vibrations below 60 cm^-1 counted as 60): 507.5 J/(mol K)
Rotational constants (GHz): 1.002, 0.301, 0.280

32
CN[C@H]1NCC[C@H]1NC(=O)c1ccccn1
H -0.4535 -2.1779 1.5869
H -2.0749 -2.8899 1.6624
O 1.7428 -1.4084 0.5229
H 3.4579 -0.0810 1.7259
H 1.3446 4.1535 0.5341
N 1.3054 2.1067 0.3671
H -0.0213 -2.1364 -0.9179
C -1.5078 -1.9684 1.7934
H -3.0143 -1.4226 -2.9596
C 1.2831 -0.3201 0.2051
H -1.6355 -0.0432 1.1165
C -0.5759 -1.2237 -1.1159
H -1.6043 -1.6653 2.8336
H 4.4819 2.0636 2.5762
H -0.7530 -1.9389 -3.1731
H 3.3791 4.2206 1.9537
H -2.4123 -2.2324 -0.6123
C 1.8458 3.2382 0.8201
H -0.0832 0.8185 -0.7325
C -1.9787 -1.2306 -0.4567
N -2.6447 -0.2097 -1.2485
H -3.6298 -0.1620 -1.0268
C 2.9852 3.2736 1.6157
C -2.3842 -0.5853 -2.6352
H -0.2530 -0.2615 -3.0301
C 3.5946 2.0737 1.9594
N -2.0860 -0.9333 0.9423
C -0.9058 -1.0223 -2.6077
C 1.9013 0.9591 0.7059
N 0.2178 -0.1355 -0.5968
H -2.5634 0.2529 -3.3049
C 3.0419 0.8882 1.4969

**FCBCC1CCC1, C6H12BF**

Frequencies (harmonic, cm-1): 26, 71, 94, 164, 180, 205, 352, 385, 516, 531, 602, 641, 775, 790, 812, 908, 925, 936, 964, 974, 988, 1038, 1072, 1103, 1136, 1159, 1202, 1213, 1256, 1257, 1262, 1267, 1278, 1296, 1326, 1364, 1397, 1421, 1443, 1483, 1491, 1518, 2592, 2957, 3013, 3034, 3044, 3048, 3054, 3055, 3067, 3108, 3112, 3130
Zero-point energy: 448.8 kJ/mol
Entropy at 298.15 K (vibrations below 60 cm^-1 counted as 60): 395.2 J/(mol K)
Rotational constants (GHz): 5.516, 0.791, 0.757

20
FCBCC1CCC1
H 0.0030 -1.0583 -2.2228
H 2.1713 1.7766 2.1853
C 1.5960 0.4006 0.4763
H -0.3023 2.8135 0.9656
H 1.5100 -0.4197 1.1913
C 0.1569 1.8430 1.1437
C -0.8862 -0.2260 -0.1435
H -0.2963 1.3892 2.0261
F -2.4251 -2.7600 -0.2798
H -1.8591 0.2520 -0.3491
H -1.0477 -0.7400 0.8096
B -0.7325 -1.2526 -1.2988
H -2.1551 -2.6196 -2.2759
H 2.1594 2.5111 0.5720
C 1.6971 1.7569 1.2071
H 0.3041 1.3667 -0.9650
C 0.1952 0.8277 -0.0207
H 2.3530 0.1511 -0.2651
H -0.8837 -3.4373 -1.3968
C -1.5579 -2.5748 -1.3594

**O=C(O[C@H]1CCC[C@H]2CCCCCC[C@H]21)[C@@H]1CN1, C15H25NO2**

Frequencies (harmonic, cm-1): 35, 50, 58, 83, 118, 121, 135, 178, 199, 229, 244, 262, 285, 302, 305, 320, 336, 361, 402, 426, 466, 475, 502, 552, 581, 622, 703, 736, 746, 774, 795, 833, 849, 850, 877, 888, 893, 908, 921, 931, 951, 969, 983, 1000, 1009, 1029, 1035, 1044, 1053, 1054, 1094, 1109, 1119, 1126, 1137, 1143, 1157, 1170, 1174, 1181, 1206, 1229, 1237, 1250, 1261, 1275, 1282, 1286, 1293, 1309, 1317, 1322, 1327, 1348, 1355, 1374, 1378, 1380, 1383, 1388, 1393, 1394, 1401, 1407, 1409, 1435, 1443, 1483, 1489, 1490, 1492, 1495, 1496, 1506, 1507, 1511, 1516, 1772, 2986, 3014, 3015, 3017, 3020, 3022, 3026, 3028, 3041, 3051, 3054, 3058, 3060, 3062, 3067, 3068, 3071, 3075, 3085, 3092, 3105, 3136, 3203, 3236, 3488
Zero-point energy: 1021.6 kJ/mol
Entropy at 298.15 K (vibrations below 60 cm^-1 counted as 60): 545.0 J/(mol K)
Rotational constants (GHz): 0.660, 0.255, 0.202

43
O=C(O[C@H]1CCC[C@H]2CCCCCC[C@H]21)[C@@H]1CN1
C 2.4703 -1.9504 0.1179
C 1.1307 -0.0052 -0.6272
H 2.4569 -0.0062 1.0552
H -3.3411 -2.9771 0.6848
C -1.5943 1.0747 1.4621
C -1.2545 -2.6473 0.9207
H -2.6929 -1.8987 -0.5196
H -1.1171 -2.5328 2.0000
H -2.8395 0.4592 -0.2021
H -3.6962 1.1185 1.1563
H 0.5056 0.7800 1.7302
H 1.1340 -0.3721 -1.6552
H -1.7838 1.3778 2.4949
H 2.5067 -2.3565 -0.8971
C -2.8717 0.4541 0.8903
C -0.0607 -2.0318 0.1858
C 1.1338 4.1390 -2.9526
H 0.5059 5.0170 -2.9504
C -0.1199 -0.4997 0.0867
H -0.0711 -2.4166 -0.8420
C 1.4841 3.5140 -1.6491
C 1.6858 2.0420 -1.6783
H -4.3071 -1.0542 1.3266
C -2.6530 -2.1414 0.5471
O 2.3482 1.4755 -2.5162
H 1.1084 3.9314 -0.7278
H 3.3828 -2.2720 0.6202
H -0.9553 -0.2495 -0.5697
C 1.2425 -2.4931 0.8384
H -1.3785 1.9889 0.9044
H -2.9442 -1.0872 2.4126
H -0.4611 -0.5812 2.2217
C -0.3579 0.1779 1.4454
H 1.2564 -2.1538 1.8795
N 2.4620 4.3227 -2.3796
H 3.2670 -0.0319 -0.5119
H -1.2113 -3.7234 0.7373
C 2.4202 -0.4276 0.0478
H 3.0964 3.6736 -2.8371
H 1.2660 -3.5845 0.8660
O 1.0350 1.4405 -0.6803
C -3.2199 -0.9634 1.3604
H 1.0327 3.4710 -3.7961

**O=C(O[C@H]1CCC[C@H]2CCCCCC[C@@H]21)[C@H]1CN1, C15H25NO2**

Frequencies (harmonic, cm-1): 28, 43, 46, 80, 97, 105, 160, 184, 194, 197, 245, 268, 271, 280, 304, 323, 347, 353, 374, 429, 467, 475, 482, 510, 534, 590, 700, 723, 774, 798, 820, 830, 848, 857, 869, 879, 890, 912, 940, 947, 967, 973, 984, 992, 1012, 1032, 1035, 1068, 1072, 1084, 1102, 1112, 1120, 1121, 1134, 1143, 1160, 1167, 1175, 1183, 1185, 1231, 1238, 1243, 1251, 1258, 1287, 1290, 1304, 1306, 1312, 1322, 1326, 1344, 1352, 1368, 1373, 1382, 1386, 1388, 1390, 1394, 1400, 1401, 1406, 1410, 1441, 1486, 1489, 1492, 1494, 1496, 1497, 1506, 1506, 1509, 1517, 1772, 2977, 2997, 3011, 3014, 3016, 3024, 3026, 3029, 3032, 3033, 3040, 3059, 3060, 3065, 3067, 3068, 3073, 3077, 3084, 3095, 3096, 3136, 3206, 3236, 3487
Zero-point energy: 1020.3 kJ/mol
Entropy at 298.15 K (vibrations below 60 cm^-1 counted as 60): 550.2 J/(mol K)
Rotational constants (GHz): 0.692, 0.229, 0.183

43
O=C(O[C@H]1CCC[C@H]2CCCCCC[C@@H]21)[C@H]1CN1
H -1.2184 -0.2541 -1.2764
H 2.1678 2.3392 1.2789
C -0.2454 1.1828 0.5416
H -0.1999 -0.8678 1.0860
H -5.4422 3.1359 1.2497
C 1.7626 -0.2941 0.4292
H -0.1688 2.7613 1.9836
H 3.6745 -2.4067 -1.3218
H -0.1070 -3.9291 -2.4770
H -0.3708 -2.7431 -0.1890
H 2.4938 -1.2784 -1.9182
C 1.7921 -3.3107 -1.7377
C -3.7819 2.1416 0.1724
H -4.1713 1.1441 0.3017
C 0.3730 -2.9898 -2.1939
H 3.3095 -1.7124 0.7483
H 1.7275 -2.4307 0.7171
C 0.1940 1.7383 1.8817
O -1.7386 3.2769 -0.2608
H 2.1803 0.3696 -0.3402
H 2.0104 2.0352 2.9994
C 0.2318 -0.2442 0.2928
H 1.7520 -4.0625 -0.9435
H 3.2890 0.2159 1.8547
N -4.5497 3.0298 -0.7053
C 2.6232 -2.1269 -1.2421
H -0.2730 1.1373 2.6668
C -2.3031 2.2756 0.1137
C 2.2000 0.2537 1.7883
H 0.0901 1.8366 -0.2660
O -1.6951 1.1582 0.5174
C 2.3575 -1.6918 0.2146
H 0.4142 -2.3829 -3.1034
H 2.3143 -3.7808 -2.5738
C -0.5032 -2.2742 -1.1673
C -4.5156 3.3110 0.7246
C -0.2741 -0.7523 -1.0627
H 1.8123 -0.4004 2.5771
H 0.4192 -0.4235 -1.8407
H -3.9131 4.1420 1.0634
C 1.7077 1.6748 2.0158
H -3.8792 3.6413 -1.1633
H -1.5464 -2.4444 -1.4356

**O=[N+]([O-])c1ccc(F)cc1, C6H4FNO2**

Frequencies (harmonic, cm-1): 57, 117, 230, 312, 359, 410, 427, 500, 531, 629, 638, 690, 765, 818, 831, 873, 877, 979, 990, 1030, 1109, 1135, 1172, 1275, 1308, 1345, 1388, 1446, 1537, 1591, 1648, 1668, 3222, 3223, 3240, 3240
Zero-point energy: 248.9 kJ/mol
Entropy at 298.15 K (vibrations below 60 cm^-1 counted as 60): 361.5 J/(mol K)
Rotational constants (GHz): 3.984, 0.808, 0.672

14
O=[N+]([O-])c1ccc(F)cc1
O -2.0638 0.4356 2.2638
H 1.1638 0.8288 -2.3644
C -0.6405 0.3655 0.4552
C -0.0704 -0.8072 0.9276
O -2.2234 2.0059 0.7798
C 0.8026 0.3914 -1.4467
C 0.9542 -1.3929 0.1987
H -0.4288 -1.2417 1.8468
H 1.4294 -2.3055 0.5239
C -0.2234 0.9754 -0.7181
F 2.3556 -1.3444 -1.6751
H -0.6977 1.8871 -1.0437
N -1.7254 0.9826 1.2249
C 1.3679 -0.7807 -0.9728

**O=C(O)c1cc(C(=O)O)on1, C5H3NO5**

Frequencies (harmonic, cm-1): 48, 65, 119, 120, 223, 258, 320, 475, 482, 540, 558, 575, 652, 663, 692, 726, 783, 797, 875, 975, 997, 1022, 1077, 1171, 1198, 1260, 1359, 1393, 1485, 1521, 1642, 1809, 1817, 3302, 3771, 3771
Zero-point energy: 230.5 kJ/mol
Entropy at 298.15 K (vibrations below 60 cm^-1 counted as 60): 404.2 J/(mol K)
Rotational constants (GHz): 3.336, 0.594, 0.504

14
O=C(O)c1cc(C(=O)O)on1
O 0.5200 0.1301 -3.1948
H 0.4463 -0.9208 4.1333
H 1.4919 -0.8794 -0.5626
O -1.3560 1.3184 -2.8232
H -1.2918 1.4175 -3.7819
C 0.6107 -0.3568 -0.2431
N -1.0146 0.4943 1.0882
C -0.2803 0.3337 -0.9938
C 0.6811 -0.7903 2.2975
O 1.6904 -1.4439 2.2826
C 0.0900 -0.2179 1.0659
C -0.3122 0.5711 -2.4489
O -1.2552 0.8480 -0.2166
O -0.0204 -0.5041 3.3974